Computed forces (±0.00018 hartree/bohr), one bond to hydrogen stretched or pressed. Atoms in the order of the SMILES, hydrogens last

molecule	bond	relaxed length (bohr)	length (bohr)	force on H, away from its neighbour (hartree/bohr)	energy above the relaxed shape (hartree)
CC(C)(C)CO	C3–H12	2.062	1.816	0.1221	0.0132